## Conformers of COc1cnnc(S)c1, calculated (gas phase, atoms numbered as in the SMILES, hydrogens last, ±0.4 kJ/mol)

conformer: shape | ΔE (kJ/mol)
1: C1-O2-C3-C4 -179°; N6-C7-S8-H14 1° | 0.00
2: C1-O2-C3-C4 0°; N6-C7-S8-H14 0° | 3.51
3: C1-O2-C3-C4 0°; N6-C7-S8-H14 180° | 9.74